# Computed conformers (gas phase, atoms numbered as in the SMILES, hydrogens last, machine-learned potential, ±0.004 eV)

## C#CNC(C(=O)O)C(=O)O

{"conformer": "1", "shape": "C2-N3-C4-C5 83°; N3-C4-C5-O6 174°; C4-C5-O7-H14 -178°; N3-C4-C8-O9 15°; C4-C8-O10-H15 11°; hydrogen bond N3-H···O9 2.11 Å; hydrogen bond O10-H···O6 1.81 Å", "delta_e_ev": 0.000}
{"conformer": "2", "shape": "C2-N3-C4-C5 177°; N3-C4-C5-O6 -16°; C4-C5-O7-H14 177°; N3-C4-C8-O9 38°; C4-C8-O10-H15 -179°", "delta_e_ev": 0.015}
{"conformer": "3", "shape": "C2-N3-C4-C5 60°; N3-C4-C5-O6 30°; C4-C5-O7-H14 9°; N3-C4-C8-O9 159°; C4-C8-O10-H15 6°; hydrogen bond O7-H···O9 1.74 Å; hydrogen bond O10-H···N3 2.05 Å", "delta_e_ev": 0.023}
{"conformer": "4", "shape": "C2-N3-C4-C5 -140°; N3-C4-C5-O6 -164°; C4-C5-O7-H14 -5°; N3-C4-C8-O9 27°; C4-C8-O10-H15 -176°; hydrogen bond O7-H···N3 1.98 Å", "delta_e_ev": 0.039}

15
C#CNC(C(=O)O)C(=O)O conformer 1, 0.000 eV
C -1.7059 2.5701 0.6859
C -1.1758 1.7463 -0.0161
N -0.5935 0.7790 -0.7573
C 0.4190 -0.0161 -0.1173
C -0.1161 -1.1667 0.7175
O 0.6231 -1.9849 1.2224
O -1.4292 -1.1714 0.8669
C 1.4095 -0.5075 -1.1903
O 1.4225 -0.0110 -2.2812
O 2.2640 -1.4474 -0.8128
H -2.1886 3.2995 1.2851
H -0.3055 1.0497 -1.6886
H 1.0251 0.5715 0.5862
H -1.6455 -1.9214 1.4378
H 1.9969 -1.7897 0.0619

15
C#CNC(C(=O)O)C(=O)O conformer 2, 0.015 eV
C -2.2578 0.0854 -2.2696
C -1.8399 0.1761 -1.1430
N -1.3633 0.2003 0.1226
C -0.0434 -0.3457 0.3083
C 0.3392 -0.1714 1.7671
O -0.2241 0.5656 2.5259
O 1.4053 -0.9183 2.0842
C 1.0178 0.3656 -0.5397
O 1.0276 1.5473 -0.7369
O 1.9253 -0.4945 -1.0215
H -2.6439 0.0196 -3.2547
H -1.4943 1.0732 0.6137
H -0.0327 -1.4051 0.0593
H 1.6180 -0.7255 3.0066
H 2.5662 0.0271 -1.5224

15
C#CNC(C(=O)O)C(=O)O conformer 3, 0.023 eV
C 0.3358 2.6137 0.5305
C -0.2415 1.7423 -0.0651
N -0.7875 0.7225 -0.7934
C -0.4109 -0.6068 -0.3343
C -0.8379 -0.8749 1.1245
O -1.8174 -0.3352 1.5548
O -0.1288 -1.7590 1.8086
C 1.0532 -0.8879 -0.6650
O 1.6992 -1.7271 -0.0858
O 1.5490 -0.2014 -1.6806
H 0.8105 3.3876 1.0794
H -1.7915 0.8133 -0.8626
H -0.9732 -1.3285 -0.9348
H 0.6642 -1.9991 1.2850
H 0.8769 0.4407 -1.9613

15
C#CNC(C(=O)O)C(=O)O conformer 4, 0.039 eV
C 2.8735 -1.1173 0.5625
C 1.8846 -0.7719 -0.0299
N 0.7400 -0.4413 -0.6907
C -0.3912 -0.0684 0.1522
C -1.7089 -0.6401 -0.4082
O -2.7801 -0.2453 -0.0536
O -1.5403 -1.6254 -1.2887
C -0.5094 1.4417 0.2511
O -0.1172 2.1769 -0.6163
O -1.0826 1.8362 1.3844
H 3.7522 -1.4181 1.0747
H 0.9000 0.2807 -1.3866
H -0.2616 -0.4946 1.1453
H -0.5824 -1.7104 -1.4360
H -1.1765 2.7973 1.3401

## C#CN[C@@H](C(=O)O)C(=O)OC

{"conformer": "1", "shape": "C2-N3-C4-C5 -176°; N3-C4-C5-O6 12°; C4-C5-O7-H15 -177°; N3-C4-C8-O9 -46°; C4-C8-O10-C11 179°", "delta_e_ev": 0.000}
{"conformer": "2", "shape": "C2-N3-C4-C5 59°; N3-C4-C5-O6 38°; C4-C5-O7-H15 -179°; N3-C4-C8-O9 -19°; C4-C8-O10-C11 177°", "delta_e_ev": 0.005}
{"conformer": "3", "shape": "C2-N3-C4-C5 58°; N3-C4-C5-O6 42°; C4-C5-O7-H15 -179°; N3-C4-C8-O9 -15°; C4-C8-O10-C11 177°", "delta_e_ev": 0.005}
{"conformer": "4", "shape": "C2-N3-C4-C5 137°; N3-C4-C5-O6 167°; C4-C5-O7-H15 4°; N3-C4-C8-O9 -26°; C4-C8-O10-C11 175°; hydrogen bond O7-H···N3 1.96 Å", "delta_e_ev": 0.012}
{"conformer": "5", "shape": "C2-N3-C4-C5 105°; N3-C4-C5-O6 94°; C4-C5-O7-H15 175°; N3-C4-C8-O9 -4°; C4-C8-O10-C11 176°; hydrogen bond N3-H···O9 2.17 Å", "delta_e_ev": 0.045}

18
C#CN[C@@H](C(=O)O)C(=O)OC conformer 1, 0.000 eV
C 3.1392 0.6042 1.0123
C 2.3158 -0.2639 0.8665
N 1.4056 -1.2342 0.6260
C 0.3377 -0.8868 -0.2798
C -0.6304 -2.0519 -0.3386
O -0.6211 -2.9804 0.4191
O -1.5210 -1.8915 -1.3288
C -0.4462 0.3495 0.1762
O -0.8238 0.5109 1.3049
O -0.6437 1.1983 -0.8310
C -1.3845 2.3753 -0.4745
H 3.8720 1.3560 1.1597
H 1.0752 -1.7260 1.4442
H 0.7339 -0.6992 -1.2761
H -2.1260 -2.6429 -1.2836
H -2.3600 2.0986 -0.0846
H -0.8417 2.9394 0.2785
H -1.4808 2.9449 -1.3905

18
C#CN[C@@H](C(=O)O)C(=O)OC conformer 2, 0.005 eV
C 0.4877 -1.0160 -3.7500
C 0.0707 -1.0861 -2.6213
N -0.3213 -1.1810 -1.3308
C 0.2775 -0.2408 -0.4172
C 0.0079 1.2152 -0.8090
O -1.0307 1.6012 -1.2656
O 1.0686 1.9998 -0.5683
C -0.3340 -0.4671 0.9566
O -1.3700 -1.0474 1.1361
O 0.4087 0.0925 1.9096
C -0.1438 -0.0175 3.2311
H 0.8335 -0.9669 -4.7510
H -1.3176 -1.2726 -1.1892
H 1.3530 -0.3951 -0.3645
H 0.8126 2.8969 -0.8202
H 0.5572 0.4930 3.8795
H -1.1212 0.4550 3.2657
H -0.2387 -1.0632 3.5088

18
C#CN[C@@H](C(=O)O)C(=O)OC conformer 3, 0.005 eV
C 3.3144 -0.9772 1.8332
C 2.1313 -0.9683 1.6035
N 0.8033 -0.8825 1.3668
C 0.3939 0.0983 0.3933
C 1.0491 -0.1169 -0.9741
O 1.1864 -1.1927 -1.4852
O 1.4406 1.0403 -1.5265
C -1.1099 -0.0219 0.2060
O -1.7582 -0.9584 0.5856
O -1.5898 1.0251 -0.4629
C -2.9965 0.9551 -0.7447
H 4.3517 -1.0040 2.0505
H 0.3253 -1.7650 1.2526
H 0.6354 1.1006 0.7413
H 1.8217 0.8226 -2.3873
H -3.5616 0.9532 0.1829
H -3.2174 1.8396 -1.3291
H -3.2195 0.0522 -1.3058

18
C#CN[C@@H](C(=O)O)C(=O)OC conformer 4, 0.012 eV
C -0.5106 3.5048 -0.7011
C -0.8685 2.3832 -0.4512
N -1.2860 1.1337 -0.1071
C -0.2949 0.2915 0.5574
C -0.9221 -0.4669 1.7448
O -0.3716 -1.3809 2.2849
O -2.1078 0.0064 2.1251
C 0.2835 -0.7152 -0.4221
O -0.3324 -1.0975 -1.3858
O 1.4992 -1.1035 -0.0799
C 2.0531 -2.1401 -0.9077
H -0.2038 4.4940 -0.9296
H -1.6808 0.6313 -0.8966
H 0.5023 0.9103 0.9645
H -2.3404 0.7116 1.4956
H 2.1652 -1.7816 -1.9268
H 3.0151 -2.3732 -0.4692
H 1.4005 -3.0080 -0.8950

## C#CN[C@@H](C(=O)O)c1ccc(C)cc1

{"conformer": "1", "shape": "C2-N3-C4-C5 -171°; N3-C4-C5-O6 27°; C4-C5-O7-H18 -176°; N3-C4-C8-C9 -56°", "delta_e_ev": 0.000}
{"conformer": "2", "shape": "C2-N3-C4-C5 -173°; N3-C4-C5-O6 27°; C4-C5-O7-H18 -176°; N3-C4-C8-C9 -65°", "delta_e_ev": 0.002}
{"conformer": "3", "shape": "C2-N3-C4-C5 67°; N3-C4-C5-O6 29°; C4-C5-O7-H18 -177°; N3-C4-C8-C9 105°", "delta_e_ev": 0.034}
{"conformer": "4", "shape": "C2-N3-C4-C5 69°; N3-C4-C5-O6 28°; C4-C5-O7-H18 -176°; N3-C4-C8-C9 125°", "delta_e_ev": 0.086}
{"conformer": "5", "shape": "C2-N3-C4-C5 175°; N3-C4-C5-O6 -142°; C4-C5-O7-H18 178°; N3-C4-C8-C9 124°", "delta_e_ev": 0.090}

## C#CN[C@@H](C(N)=O)C(=O)O

{"conformer": "1", "shape": "C2-N3-C4-C5 91°; N3-C4-C5-N6 -3°; C4-C5-N6-H14 -180°; N3-C4-C8-O9 13°; C4-C8-O10-H16 11°; hydrogen bond N3-H···O9 2.10 Å; hydrogen bond O10-H···O7 1.76 Å", "delta_e_ev": 0.000}
{"conformer": "2", "shape": "C2-N3-C4-C5 140°; N3-C4-C5-N6 174°; C4-C5-N6-H14 -176°; N3-C4-C8-O9 174°; C4-C8-O10-H16 0°; hydrogen bond N3-H···O7 2.02 Å; hydrogen bond N6-H···O9 2.10 Å; hydrogen bond O10-H···N3 1.98 Å", "delta_e_ev": 0.050}
{"conformer": "3", "shape": "C2-N3-C4-C5 -68°; N3-C4-C5-N6 -24°; C4-C5-N6-H14 178°; N3-C4-C8-O9 28°; C4-C8-O10-H16 10°; hydrogen bond O10-H···O7 1.68 Å", "delta_e_ev": 0.126}
{"conformer": "4", "shape": "C2-N3-C4-C5 82°; N3-C4-C5-N6 28°; C4-C5-N6-H14 -173°; N3-C4-C8-O9 5°; C4-C8-O10-H16 -180°", "delta_e_ev": 0.218}

16
C#CN[C@@H](C(N)=O)C(=O)O conformer 1, 0.000 eV
C 0.5647 -3.0733 0.5011
C 0.4655 -1.9017 0.7661
N 0.2721 -0.5853 1.0189
C 0.4247 0.3200 -0.1000
C -0.8668 0.5921 -0.8641
N -1.9459 -0.0762 -0.4548
O -0.8531 1.3835 -1.8024
C 1.0411 1.6324 0.4089
O 1.5211 1.7015 1.5082
O 1.0399 2.6340 -0.4529
H 0.6782 -4.1053 0.2853
H 0.7679 -0.2272 1.8276
H 1.1238 -0.0722 -0.8464
H -2.8171 0.0656 -0.9320
H -1.8843 -0.6740 0.3500
H 0.4683 2.3859 -1.2136

16
C#CN[C@@H](C(N)=O)C(=O)O conformer 2, 0.050 eV
C -1.1193 1.8504 -2.5742
C -0.3699 1.2200 -1.8737
N 0.4625 0.5647 -1.0229
C -0.1685 -0.1278 0.0860
C 0.5604 -1.4706 0.2815
N 0.1772 -2.1713 1.3600
O 1.3826 -1.8378 -0.5366
C -0.1368 0.7005 1.3723
O -0.7030 0.3389 2.3711
O 0.5680 1.8202 1.3025
H -1.7708 2.3978 -3.2072
H 1.1221 -0.0632 -1.4762
H -1.2187 -0.3493 -0.1140
H 0.6702 -3.0212 1.5659
H -0.3754 -1.7187 2.0710
H 0.9193 1.8673 0.3945

16
C#CN[C@@H](C(N)=O)C(=O)O conformer 3, 0.126 eV
C 2.1161 -1.4802 -0.8666
C 0.9327 -1.3981 -0.6603
N -0.3824 -1.2958 -0.3154
C -0.8473 0.0664 -0.0978
C -0.2105 0.6915 1.1401
N 0.2185 -0.1700 2.0678
O -0.1725 1.9095 1.2836
C -0.7687 0.9174 -1.3853
O -0.8598 0.3751 -2.4520
O -0.6831 2.2282 -1.2354
H 3.1493 -1.5449 -1.0969
H -0.9713 -1.7679 -0.9876
H -1.9143 0.0085 0.1363
H 0.6717 0.1978 2.8846
H 0.2480 -1.1525 1.8653
H -0.5264 2.4151 -0.2805

16
C#CN[C@@H](C(N)=O)C(=O)O conformer 4, 0.218 eV
C -0.6205 2.3672 2.1002
C -0.0999 1.7814 1.1848
N 0.4085 1.0940 0.1369
C 0.3530 -0.3530 0.2194
C -1.0187 -0.9192 -0.1904
N -1.6833 -0.1497 -1.0818
O -1.4078 -1.9814 0.2391
C 1.4487 -0.8977 -0.6787
O 2.2461 -0.1988 -1.2491
O 1.4399 -2.2278 -0.7402
H -1.0613 2.8948 2.9075
H 1.2965 1.4227 -0.2172
H 0.5343 -0.7307 1.2287
H -2.6244 -0.4117 -1.3111
H -1.3782 0.7962 -1.2268
H 2.1670 -2.4859 -1.3214

## C#CN[C@@H](Cl)C(=O)O

{"conformer": "1", "shape": "C2-N3-C4-Cl5 65°; N3-C4-C6-O7 -26°; C4-C6-O8-H12 177°", "delta_e_ev": 0.000}
{"conformer": "2", "shape": "C2-N3-C4-Cl5 70°; N3-C4-C6-O7 139°; C4-C6-O8-H12 -179°", "delta_e_ev": 0.058}
{"conformer": "3", "shape": "C2-N3-C4-Cl5 64°; N3-C4-C6-O7 1°; C4-C6-O8-H12 14°", "delta_e_ev": 0.155}
{"conformer": "4", "shape": "C2-N3-C4-Cl5 166°; N3-C4-C6-O7 140°; C4-C6-O8-H12 -179°", "delta_e_ev": 0.185}

12
C#CN[C@@H](Cl)C(=O)O conformer 1, 0.000 eV
C 1.6817 2.6354 -0.2198
C 1.2040 1.5430 -0.3859
N 0.6934 0.2996 -0.5279
C -0.3439 -0.1046 0.3362
Cl -1.9011 0.8274 0.1319
C -0.7030 -1.5423 0.0238
O -0.5362 -2.0456 -1.0528
O -1.2331 -2.1591 1.0824
H 2.0990 3.6011 -0.0875
H 0.5904 -0.0430 -1.4729
H -0.0711 0.0364 1.3754
H -1.4800 -3.0483 0.7970

12
C#CN[C@@H](Cl)C(=O)O conformer 2, 0.058 eV
C 0.0621 -2.5936 1.6560
C -0.1592 -1.5191 1.1609
N -0.3669 -0.2900 0.6306
C 0.4776 0.1176 -0.4315
Cl 0.1907 -0.7761 -1.9923
C 0.2824 1.5839 -0.7518
O 1.1742 2.3416 -1.0025
O -1.0180 1.9204 -0.7259
H 0.2480 -3.5418 2.0927
H -1.3354 -0.0368 0.5039
H 1.5160 -0.0623 -0.1830
H -1.0715 2.8562 -0.9569

12
C#CN[C@@H](Cl)C(=O)O conformer 3, 0.155 eV
C 2.6493 0.4549 -1.4690
C 1.5558 0.6083 -0.9892
N 0.3178 0.7424 -0.4750
C -0.2948 -0.3371 0.1664
Cl 0.5569 -0.9036 1.7016
C -1.7140 0.0511 0.5780
O -2.1736 1.1278 0.3357
O -2.4146 -0.9005 1.2009
H 3.6134 0.3342 -1.8936
H 0.0124 1.6559 -0.1772
H -0.2854 -1.2244 -0.4607
H -1.8231 -1.6091 1.4820

12
C#CN[C@@H](Cl)C(=O)O conformer 4, 0.185 eV
C 1.6350 -1.3294 -1.6698
C 0.7054 -0.6050 -1.4206
N -0.2972 0.2638 -1.1363
C -0.1122 1.0211 0.0732
Cl -1.2635 2.3780 0.1001
C -0.3248 0.2376 1.3624
O 0.3580 0.3587 2.3391
O -1.3680 -0.6012 1.2615
H 2.4485 -1.9648 -1.9124
H -1.2200 -0.1424 -1.2027
H 0.8916 1.4307 0.0920
H -1.4528 -1.0470 2.1134

## C=C(C)[C@@H](NC(F)(F)F)C(=O)O

{"conformer": "1", "shape": "C1-C2-C4-N5 132°; C2-C4-N5-C6 -147°; C4-N5-C6-F7 -173°; C2-C4-C10-O11 -97°; C4-C10-O12-H20 -177°", "delta_e_ev": 0.000}
{"conformer": "2", "shape": "C1-C2-C4-N5 137°; C2-C4-N5-C6 -88°; C4-N5-C6-F7 -174°; C2-C4-C10-O11 -141°; C4-C10-O12-H20 -7°; hydrogen bond N5-H···O11 2.11 Å", "delta_e_ev": 0.037}
{"conformer": "3", "shape": "C1-C2-C4-N5 5°; C2-C4-N5-C6 -161°; C4-N5-C6-F7 65°; C2-C4-C10-O11 94°; C4-C10-O12-H20 179°", "delta_e_ev": 0.050}
{"conformer": "4", "shape": "C1-C2-C4-N5 136°; C2-C4-N5-C6 -159°; C4-N5-C6-F7 -53°; C2-C4-C10-O11 90°; C4-C10-O12-H20 179°", "delta_e_ev": 0.086}
{"conformer": "5", "shape": "C1-C2-C4-N5 -37°; C2-C4-N5-C6 -154°; C4-N5-C6-F7 -56°; C2-C4-C10-O11 -96°; C4-C10-O12-H20 -177°", "delta_e_ev": 0.136}